Computed conformers (isolated molecules, atoms numbered as in the SMILES, hydrogens last, from a machine-learned potential, ±0.004 eV)

CN(C)CNc1cccc(Cl)c1:

conformer: shape, energy above the lowest (eV)
1: C1-N2-C4-N5 -175°; N2-C4-N5-C6 62°; C4-N5-C6-C7 -171°, 0.000
2: C1-N2-C4-N5 62°; N2-C4-N5-C6 63°; C4-N5-C6-C7 10°, 0.007
3: C1-N2-C4-N5 -166°; N2-C4-N5-C6 176°; C4-N5-C6-C7 -166°, 0.020
4: C1-N2-C4-N5 64°; N2-C4-N5-C6 -113°; C4-N5-C6-C7 -156°, 0.033
5: C1-N2-C4-N5 -65°; N2-C4-N5-C6 84°; C4-N5-C6-C7 -162°, 0.036

c1ccc2c(c1)CCC[C@@H](COc1nn[nH]n1)C2:

1: C9-C10-C11-O12 -173°; C10-C11-O12-C13 -180°; C11-O12-C13-N14 0°, 0.000
2: C9-C10-C11-O12 -172°; C10-C11-O12-C13 -179°; C11-O12-C13-N14 -180°, 0.007
3: C9-C10-C11-O12 -176°; C10-C11-O12-C13 79°; C11-O12-C13-N14 -176°, 0.008
4: C9-C10-C11-O12 -61°; C10-C11-O12-C13 179°; C11-O12-C13-N14 -1°, 0.012
5: C9-C10-C11-O12 65°; C10-C11-O12-C13 180°; C11-O12-C13-N14 0°, 0.013

CC(=O)CCOC(=N)Cc1ccco1:

1: C1-C2-C4-C5 178°; C2-C4-C5-O6 174°; C4-C5-O6-C7 80°; C5-O6-C7-N8 -2°; O6-C7-C9-C10 170°, 0.000
2: C1-C2-C4-C5 159°; C2-C4-C5-O6 -70°; C4-C5-O6-C7 178°; C5-O6-C7-N8 3°; O6-C7-C9-C10 -168°, 0.009
3: C1-C2-C4-C5 110°; C2-C4-C5-O6 -58°; C4-C5-O6-C7 -79°; C5-O6-C7-N8 0°; O6-C7-C9-C10 -163°, 0.015
4: C1-C2-C4-C5 163°; C2-C4-C5-O6 -68°; C4-C5-O6-C7 -80°; C5-O6-C7-N8 2°; O6-C7-C9-C10 175°, 0.016
5: C1-C2-C4-C5 156°; C2-C4-C5-O6 -68°; C4-C5-O6-C7 179°; C5-O6-C7-N8 3°; O6-C7-C9-C10 175°, 0.020

C#CCC[C@@H](COC)N=O:

1: C2-C3-C4-C5 -65°; C3-C4-C5-C6 172°; C4-C5-C6-O7 -177°; C5-C6-O7-C8 -176°; C4-C5-N9-O10 110°, 0.000
2: C2-C3-C4-C5 -176°; C3-C4-C5-C6 177°; C4-C5-C6-O7 -176°; C5-C6-O7-C8 -176°; C4-C5-N9-O10 112°, 0.006
3: C2-C3-C4-C5 57°; C3-C4-C5-C6 55°; C4-C5-C6-O7 42°; C5-C6-O7-C8 176°; C4-C5-N9-O10 83°, 0.017
4: C2-C3-C4-C5 -178°; C3-C4-C5-C6 175°; C4-C5-C6-O7 -64°; C5-C6-O7-C8 -180°; C4-C5-N9-O10 117°, 0.037
5: C2-C3-C4-C5 56°; C3-C4-C5-C6 55°; C4-C5-C6-O7 39°; C5-C6-O7-C8 82°; C4-C5-N9-O10 129°, 0.042

O=C1NC(=O)[C@@H](B(O)O)[C@@H]1F:

1: C4-C6-B7-O8 -34°; C6-B7-O8-H14 5°; C6-B7-O9-H15 178°; hydrogen bond O8-H···O5 2.05 Å, 0.000
2: C4-C6-B7-O8 -107°; C6-B7-O8-H14 177°; C6-B7-O9-H15 -179°, 0.294
3: C4-C6-B7-O8 76°; C6-B7-O8-H14 -179°; C6-B7-O9-H15 177°, 0.294

OCCc1cc2ncccc2[nH]1:

1: H13-O1-C2-C3 179°; O1-C2-C3-C4 -68°; C2-C3-C4-C5 -126°; hydrogen bond N12-H···O1 2.20 Å, 0.000
2: H13-O1-C2-C3 53°; O1-C2-C3-C4 -63°; C2-C3-C4-C5 92°, 0.065
3: H13-O1-C2-C3 176°; O1-C2-C3-C4 176°; C2-C3-C4-C5 99°, 0.128
4: H13-O1-C2-C3 -51°; O1-C2-C3-C4 -53°; C2-C3-C4-C5 129°, 0.161
5: H13-O1-C2-C3 169°; O1-C2-C3-C4 -72°; C2-C3-C4-C5 63°, 0.182